Calculated proton affinity by substituent (isolated molecules, 298.15 K, ±1.8 kJ/mol):

substituent: molecule; product; proton affinity (kJ/mol)
- trifluoromethoxy: C=CPCOC(F)(F)F; C=C[PH2+]COC(F)(F)F; 850.4
- ethynyl: C#CCPC=C; C#CC[PH2+]C=C; 887.5
- mercapto: C=CPCS; C=C[PH2+]CS; 891.3
- H: C=CPC; C=C[PH2+]C; 903.9
- phenyl: C=CPCc1ccccc1; C=C[PH2+]Cc1ccccc1; 917.4
- carbamoyl: C=CPCC(N)=O; C=C[PH2+]CC(N)=O; 920.2
- trimethylsilyl: C=CPC[Si](C)(C)C; C=C[PH2+]C[Si](C)(C)C; 937.5
- 2-hydroxyethyl: C=CPCCCO; C=C[PH2+]CCCO; 946.1